# Tautomeric equilibria (calculated, isolated molecules, 298.15 K, machine-learned potential, ±2 kJ/mol)

tautomer A: tautomer B; ΔH (A to B) (kJ/mol); ΔG (A to B) (kJ/mol)
N#Cc1ccc(C(=CC=C(O)O)C2CC2)cc1: N#Cc1ccc(C(=CCC(=O)O)C2CC2)cc1; -77.5; -77.1
NC(CC(F)(F)F)=C1CC1: NC(=CC(F)(F)F)C1CC1; -41.7; -40.7
N=C(CC(F)(F)F)C1CC1: NC(=CC(F)(F)F)C1CC1; 7.3; 6.5
N=C(O)C(=CC1CC1)C1CC1: NC(=O)C(=CC1CC1)C1CC1; -45.9; -47.4